**Computed bond strengths (isolated molecules, 298.15 K, some bonds left out, machine-learned potential, ±0.7 kcal/mol)**

CC(C)c1c(OC(F)(F)F)c2ccccc2c2cnccc12:

bond: radicals formed; bond dissociation enthalpy (kcal/mol)
- C-F: CC(C)c1c(O[C](F)F)c2ccccc2c2cnccc12 + [F] (fluorine atom); 126.8
- C-H: CC(C)c1c(OC(F)(F)F)c2[c]cccc2c2cnccc12 + [H] (hydrogen atom); 113.4
- C-H: CC(C)c1c(OC(F)(F)F)c2c[c]ccc2c2cnccc12 + [H] (hydrogen atom); 113.2
- C-H: CC(C)c1c(OC(F)(F)F)c2cc[c]cc2c2cnccc12 + [H] (hydrogen atom); 113.1
- C-H: CC(C)c1c(OC(F)(F)F)c2ccc[c]c2c2cnccc12 + [H] (hydrogen atom); 111.6
- C-H: CC(C)c1c(OC(F)(F)F)c2ccccc2c2cnc[c]c12 + [H] (hydrogen atom); 109.7
- C-H: CC(C)c1c(OC(F)(F)F)c2ccccc2c2cn[c]cc12 + [H] (hydrogen atom); 108.6
- C-O: CC(C)c1[c]c2ccccc2c2cnccc12 + [O]C(F)(F)F; 105.1
- C-H: CC(C)c1c(OC(F)(F)F)c2ccccc2c2[c]nccc12 + [H] (hydrogen atom); 104.5
- C-H: [CH2]C(C)c1c(OC(F)(F)F)c2ccccc2c2cnccc12 + [H] (hydrogen atom); 99.6
- C-C: C[CH]C (isopropyl radical) + FC(F)(F)Oc1[c]c2ccncc2c2ccccc12; 98.2
- C-H: C[C](C)c1c(OC(F)(F)F)c2ccccc2c2cnccc12 + [H] (hydrogen atom); 88.6
- C-C: [CH3] (methyl radical) + C[CH]c1c(OC(F)(F)F)c2ccccc2c2cnccc12; 74.9
- C-O: CC(C)c1c([O])c2ccccc2c2cnccc12 + F[C](F)F; 72.7

CP(CF)c1nnc(Nc2cscc2OC(F)(F)F)s1:

- C-F: CP(CF)c1nnc(Nc2cscc2O[C](F)F)s1 + [F] (fluorine atom); 127.6
- C-H: CP(CF)c1nnc(Nc2cs[c]c2OC(F)(F)F)s1 + [H] (hydrogen atom); 120.0
- C-H: CP(CF)c1nnc(Nc2[c]scc2OC(F)(F)F)s1 + [H] (hydrogen atom); 119.4
- C-O: CP(CF)c1nnc(Nc2[c]csc2)s1 + [O]C(F)(F)F; 111.9
- C-F: [CH2]P(C)c1nnc(Nc2cscc2OC(F)(F)F)s1 + [F] (fluorine atom); 104.7
- C-H: [CH2]P(CF)c1nnc(Nc2cscc2OC(F)(F)F)s1 + [H] (hydrogen atom); 98.8
- C-H: CP([CH]F)c1nnc(Nc2cscc2OC(F)(F)F)s1 + [H] (hydrogen atom); 97.1
- C-N: CP(CF)c1nnc([NH])s1 + FC(F)(F)Oc1[c]csc1; 93.4
- C-N: CP(CF)c1nn[c]s1 + [NH]c1cscc1OC(F)(F)F; 92.3
- C-P: C[P]CF + FC(F)(F)Oc1cscc1Nc1nn[c]s1; 90.0
- N-H: CP(CF)c1nnc([N]c2cscc2OC(F)(F)F)s1 + [H] (hydrogen atom); 84.8
- C-P: [CH3] (methyl radical) + FC[P]c1nnc(Nc2cscc2OC(F)(F)F)s1; 72.1
- C-O: CP(CF)c1nnc(Nc2cscc2[O])s1 + F[C](F)F; 71.5
- C-P: C[P]c1nnc(Nc2cscc2OC(F)(F)F)s1 + [CH2]F; 68.0

Cc1ccc(CCOO)cc1:

- C-H: Cc1c[c]c(CCOO)cc1 + [H] (hydrogen atom); 112.8
- C-H: Cc1[c]cc(CCOO)cc1 + [H] (hydrogen atom); 112.3
- C-C: Cc1cc[c]cc1 + [CH2]COO; 103.8
- C-C: [CH3] (methyl radical) + OOCCc1cc[c]cc1; 103.3
- C-H: [CH2]c1ccc(CCOO)cc1 + [H] (hydrogen atom); 89.3
- C-H: Cc1ccc([CH]COO)cc1 + [H] (hydrogen atom); 88.4
- O-H: Cc1ccc(CCO[O])cc1 + [H] (hydrogen atom); 85.0
- C-O: [CH2]Cc1ccc(C)cc1 + [O]O; 70.7
- O-O: Cc1ccc(CC[O])cc1 + [OH] (hydroxyl radical); 43.9